**Bond lengths and angles, computed (isolated molecules, atoms numbered as in the SMILES, hydrogens last)**

O=C(O)[C@H](O)[C@H](O)Cc1ccncc1:

| bond | length (Å) |
| --- | --- |
| O1=C2 | 1.204 |
| C2-O3 | 1.328 |
| C2-C4 | 1.529 |
| C4-O5 | 1.398 |
| C4-C6 | 1.526 |
| C6-O7 | 1.430 |
| C6-C8 | 1.524 |
| C8-C9 | 1.501 |
| C9:C10 | 1.392 |
| C10:C11 | 1.392 |
| C11:N12 | 1.333 |
| N12:C13 | 1.337 |
| C13:C14 | 1.388 |
| C14:C9 | 1.394 |

| angle | value (degrees) |
| --- | --- |
| O1-C2-O3 | 122.4 |
| O1-C2-C4 | 120.3 |
| O3-C2-C4 | 117.2 |
| C2-C4-O5 | 109.0 |
| C2-C4-C6 | 112.7 |
| O5-C4-C6 | 109.6 |
| C4-C6-O7 | 105.5 |
| C4-C6-C8 | 111.6 |
| O7-C6-C8 | 111.0 |
| C6-C8-C9 | 110.3 |
| C8-C9-C10 | 121.7 |
| C8-C9-C14 | 121.2 |
| C10-C9-C14 | 117.1 |
| C9-C10-C11 | 119.3 |

O=C(O)[C@H](O)[C@@H](O)Cc1ccncc1:

| bond | length (Å) |
| --- | --- |
| O1=C2 | 1.205 |
| C2-O3 | 1.335 |
| C2-C4 | 1.511 |
| C4-O5 | 1.408 |
| C4-C6 | 1.527 |
| C6-O7 | 1.412 |
| C6-C8 | 1.530 |
| C8-C9 | 1.500 |
| C9:C10 | 1.392 |
| C10:C11 | 1.390 |
| C11:N12 | 1.335 |
| N12:C13 | 1.336 |
| C13:C14 | 1.389 |
| C14:C9 | 1.393 |

| angle | value (degrees) |
| --- | --- |
| O1-C2-O3 | 124.2 |
| O1-C2-C4 | 123.0 |
| O3-C2-C4 | 112.9 |
| C2-C4-O5 | 109.0 |
| C2-C4-C6 | 110.9 |
| O5-C4-C6 | 108.9 |
| C4-C6-O7 | 109.5 |
| C4-C6-C8 | 111.5 |
| O7-C6-C8 | 110.9 |
| C6-C8-C9 | 112.5 |
| C8-C9-C10 | 121.6 |
| C8-C9-C14 | 121.3 |
| C10-C9-C14 | 117.1 |
| C9-C10-C11 | 119.3 |

CC(=O)NC/C=C\c1cccc(S(C)(=O)=O)c1:

| bond | length (Å) |
| --- | --- |
| C1-C2 | 1.504 |
| C2=O3 | 1.223 |
| C2-N4 | 1.358 |
| N4-C5 | 1.456 |
| C5-C6 | 1.501 |
| C6=C7 | 1.341 |
| C7-C8 | 1.471 |
| C8:C9 | 1.399 |
| C9:C10 | 1.390 |
| C10:C11 | 1.391 |
| C11:C12 | 1.390 |
| C12-S13 | 1.769 |
| S13-C14 | 1.762 |
| S13=O15 | 1.437 |
| S13=O16 | 1.434 |
| C12:C17 | 1.388 |
| C17:C8 | 1.396 |

| angle | value (degrees) |
| --- | --- |
| C1-C2-O3 | 122.2 |
| C1-C2-N4 | 116.1 |
| O3-C2-N4 | 121.6 |
| C2-N4-C5 | 121.3 |
| N4-C5-C6 | 112.7 |
| C5-C6-C7 | 125.8 |
| C6-C7-C8 | 126.6 |
| C7-C8-C9 | 120.1 |
| C7-C8-C17 | 121.5 |
| C9-C8-C17 | 118.4 |
| C8-C9-C10 | 121.1 |
| C9-C10-C11 | 120.3 |
| C10-C11-C12 | 118.6 |
| C11-C12-S13 | 119.8 |

C#CCC(=O)/C(C)=C/C=C:

| bond | length (Å) |
| --- | --- |
| C1#C2 | 1.205 |
| C2-C3 | 1.460 |
| C3-C4 | 1.531 |
| C4=O5 | 1.215 |
| C4-C6 | 1.483 |
| C6-C7 | 1.498 |
| C6=C8 | 1.350 |
| C8-C9 | 1.450 |
| C9=C10 | 1.340 |

| angle | value (degrees) |
| --- | --- |
| C1-C2-C3 | 178.9 |
| C2-C3-C4 | 112.8 |
| C3-C4-O5 | 119.0 |
| C3-C4-C6 | 120.5 |
| O5-C4-C6 | 120.4 |
| C4-C6-C7 | 114.5 |
| C4-C6-C8 | 120.0 |
| C7-C6-C8 | 125.4 |
| C6-C8-C9 | 126.7 |
| C8-C9-C10 | 121.9 |

C#CCC(=O)/C(C)=C\C=C:

| bond | length (Å) |
| --- | --- |
| C1#C2 | 1.205 |
| C2-C3 | 1.460 |
| C3-C4 | 1.531 |
| C4=O5 | 1.213 |
| C4-C6 | 1.490 |
| C6-C7 | 1.503 |
| C6=C8 | 1.350 |
| C8-C9 | 1.451 |
| C9=C10 | 1.340 |

| angle | value (degrees) |
| --- | --- |
| C1-C2-C3 | 178.2 |
| C2-C3-C4 | 112.0 |
| C3-C4-O5 | 119.2 |
| C3-C4-C6 | 117.2 |
| O5-C4-C6 | 123.5 |
| C4-C6-C7 | 117.5 |
| C4-C6-C8 | 121.6 |
| C7-C6-C8 | 120.9 |
| C6-C8-C9 | 128.2 |
| C8-C9-C10 | 121.2 |

NCc1cscc1Cl:

| bond | length (Å) |
| --- | --- |
| N1-C2 | 1.462 |
| C2-C3 | 1.502 |
| C3:C4 | 1.367 |
| C4:S5 | 1.712 |
| S5:C6 | 1.709 |
| C6:C7 | 1.363 |
| C7-Cl8 | 1.724 |
| C7:C3 | 1.427 |

| angle | value (degrees) |
| --- | --- |
| N1-C2-C3 | 115.1 |
| C2-C3-C4 | 125.4 |
| C2-C3-C7 | 124.5 |
| C4-C3-C7 | 110.1 |
| C3-C4-S5 | 112.8 |
| C4-S5-C6 | 92.1 |
| S5-C6-C7 | 110.5 |
| C6-C7-Cl8 | 123.2 |
| C6-C7-C3 | 114.5 |
| Cl8-C7-C3 | 122.3 |